# Computed reaction enthalpies from bond strengths (isolated molecules, 298.15 K, bond dissociation enthalpies in kJ/mol, from a machine-learned potential, ±3 kJ/mol)

NC(C(=O)NCc1ccccc1)[N+](=O)[O-] + CCl (chloromethane) → C[N+](=O)[O-] (nitromethane) + NC(Cl)C(=O)NCc1ccccc1
Broken: N-C in NC(C(=O)NCc1ccccc1)[N+](=O)[O-] 209.4, C-Cl in CCl (chloromethane) 349.7
Formed: N-C in C[N+](=O)[O-] (nitromethane) 253.2, C-Cl in NC(Cl)C(=O)NCc1ccccc1 308.4
ΔH = 559.1 - 561.6 = -2.5 kJ/mol

NC(C(=O)NCc1ccccc1)c1ccccc1 + CCl (chloromethane) → C (methane) + NC(Cl)(C(=O)NCc1ccccc1)c1ccccc1
Broken: H-C in NC(C(=O)NCc1ccccc1)c1ccccc1 320.4, C-Cl in CCl (chloromethane) 349.7
Formed: H-C in C (methane) 438.0, C-Cl in NC(Cl)(C(=O)NCc1ccccc1)c1ccccc1 266.2
ΔH = 670.1 - 704.2 = -34.1 kJ/mol

NC(C(=O)NCc1cccs1)C(F)(F)F + O (water) → NC(C(=O)O)C(F)(F)F + NCc1cccs1 (2-aminomethylthiophene)
Broken: C-N in NC(C(=O)NCc1cccs1)C(F)(F)F 419.6, O-H in O (water) 496.4
Formed: C-O in NC(C(=O)O)C(F)(F)F 457.3, N-H in NCc1cccs1 (2-aminomethylthiophene) 422.3
ΔH = 916.0 - 879.6 = 36.4 kJ/mol

NC(C(=O)O)C(=O)NCCc1ccccc1 + ClCl (chlorine) → NC(C(=O)O)C(=O)NCCCl + Clc1ccccc1 (chlorobenzene)
Broken: C-C in NC(C(=O)O)C(=O)NCCc1ccccc1 436.8, Cl-Cl in ClCl (chlorine) 242.0
Formed: C-Cl in NC(C(=O)O)C(=O)NCCCl 357.5, C-Cl in Clc1ccccc1 (chlorobenzene) 405.4
ΔH = 678.8 - 762.9 = -84.1 kJ/mol